Calculated isomers (gas phase, 298.15 K)

C16H16N2 (±0.3 kcal/mol)

isomer,enthalpy above the lowest of these (kcal/mol)
Nc1ccc(/C=C/C=N/Cc2ccccc2)cc1,0.0
Nc1ccc(/C=C/C=N\Cc2ccccc2)cc1,3.0
Nc1ccc(/C=C\C=N\Cc2ccccc2)cc1,3.2
Nc1ccc(/C=C\C=N/Cc2ccccc2)cc1,5.6

C17H22O (±0.3 kcal/mol)

isomer,enthalpy above the lowest of these (kcal/mol)
C=C[C@H](Cc1ccccc1)OC/C=C/C1CCC1,0.0
C=C[C@H](Cc1ccccc1)OC/C=C\C1CCC1,0.8

C5H11ClO (±0.3 kcal/mol)

isomer,enthalpy above the lowest of these (kcal/mol)
CC(C)[C@H](Cl)CO,0.0
CC(C)COCCl,8.4

C9H12N2O2 (±0.2 kcal/mol)

isomer,enthalpy above the lowest of these (kcal/mol)
CN(/C=C/c1ccco1)CC(N)=O,0.0
CN(/C=C\c1ccco1)CC(N)=O,3.5

C17H25NS (±0.8 kcal/mol)

isomer,enthalpy above the lowest of these (kcal/mol)
NCc1cccc(S[C@H]2CCC[C@H]3CCCC[C@@H]32)c1,0.0
c1cncc(CCC[C@H]2CCS[C@H]3CCCC[C@@H]23)c1,4.1
c1ccc(NC[C@H]2CC[C@H]3CCCCSC[C@@H]32)cc1,14.6

C6H8F3NO2 (±0.2 kcal/mol)

isomer,enthalpy above the lowest of these (kcal/mol)
CC(=O)OC/C=N/CC(F)(F)F,0.0
CC(=O)OC/C=N\CC(F)(F)F,3.3